# Calculated interaction energies (gas phase, molecules kept rigid in the shapes that they have in contact, zero with the same shapes far apart, ±0.004 eV)

## C[P@@H]Cl and CC(C)=O, P···O

distance (Å): interaction energy (eV)
- 2.56: -0.139
- 2.76: -0.204
- 2.96: -0.220
- 3.16: -0.210
- 3.36: -0.189
- 3.66: -0.153
- 3.96: -0.121
- 4.46: -0.080
- 4.96: -0.054
- 5.96: -0.026
- 6.96: -0.015
- 8.96: -0.007

## CS and O=c1cc[nH]c(=O)[nH]1, S···H

- 1.98: -0.161
- 2.18: -0.311
- 2.38: -0.345
- 2.58: -0.327
- 2.78: -0.288
- 3.08: -0.223
- 3.38: -0.168
- 3.88: -0.104
- 4.38: -0.067
- 5.38: -0.031
- 6.38: -0.016
- 8.38: -0.006

## C1=CNC=CC1 and O, C···O

- 2.97: -0.120
- 3.17: -0.197
- 3.37: -0.215
- 3.57: -0.204
- 3.77: -0.182
- 4.07: -0.144
- 4.37: -0.111
- 4.87: -0.070
- 5.37: -0.045
- 6.37: -0.020
- 7.37: -0.011
- 9.37: -0.004